Calculated conformers (gas phase, atoms numbered as in the SMILES, hydrogens last, ±0.1 kcal/mol)

COc1cccc(C(C)C)c1

| conformer | shape | relative energy (kcal/mol) |
| --- | --- | --- |
| 1 | C1-O2-C3-C4 -180°; C6-C7-C8-C9 118° | 0.00 |
| 2 | C1-O2-C3-C4 0°; C6-C7-C8-C9 62° | 0.00 |
| 3 | C1-O2-C3-C4 0°; C6-C7-C8-C9 117° | 0.05 |
| 4 | C1-O2-C3-C4 180°; C6-C7-C8-C9 62° | 0.20 |

C=Cc1cc(SC)on1

| conformer | shape | relative energy (kcal/mol) |
| --- | --- | --- |
| 1 | C1-C2-C3-C4 -2°; C4-C5-S6-C7 -158° | 0.00 |
| 2 | C1-C2-C3-C4 0°; C4-C5-S6-C7 180° | 0.01 |
| 3 | C1-C2-C3-C4 -3°; C4-C5-S6-C7 -149° | 0.02 |
| 4 | C1-C2-C3-C4 179°; C4-C5-S6-C7 -180° | 1.58 |
| 5 | C1-C2-C3-C4 -179°; C4-C5-S6-C7 139° | 1.69 |

FC(F)(F)O/C=C\COC(F)(F)F

| conformer | shape | relative energy (kcal/mol) |
| --- | --- | --- |
| 1 | F1-C2-O5-C6 -60°; C2-O5-C6-C7 173°; C6-C7-C8-O9 -130°; C7-C8-O9-C10 -175°; C8-O9-C10-F11 61° | 0.00 |
| 2 | F1-C2-O5-C6 -61°; C2-O5-C6-C7 -171°; C6-C7-C8-O9 122°; C7-C8-O9-C10 -93°; C8-O9-C10-F11 -63° | 0.45 |
| 3 | F1-C2-O5-C6 -61°; C2-O5-C6-C7 -179°; C6-C7-C8-O9 122°; C7-C8-O9-C10 96°; C8-O9-C10-F11 -176° | 0.45 |
| 4 | F1-C2-O5-C6 59°; C2-O5-C6-C7 -170°; C6-C7-C8-O9 125°; C7-C8-O9-C10 98°; C8-O9-C10-F11 64° | 0.46 |
| 5 | F1-C2-O5-C6 61°; C2-O5-C6-C7 170°; C6-C7-C8-O9 -2°; C7-C8-O9-C10 -96°; C8-O9-C10-F11 53° | 3.32 |

O=S(=O)(Nc1ccc2cscc2c1)C1CCCCC1

| conformer | shape | relative energy (kcal/mol) |
| --- | --- | --- |
| 1 | O1-S2-N4-C5 62°; S2-N4-C5-C6 134°; O1-S2-C14-C15 60°; S2 on C14 equatorial | 0.00 |
| 2 | O1-S2-N4-C5 54°; S2-N4-C5-C6 -55°; O1-S2-C14-C15 -171°; S2 on C14 equatorial | 0.63 |
| 3 | O1-S2-N4-C5 -6°; S2-N4-C5-C6 55°; O1-S2-C14-C15 -177°; S2 on C14 equatorial | 2.29 |
| 4 | O1-S2-N4-C5 -161°; S2-N4-C5-C6 81°; O1-S2-C14-C15 -48°; S2 on C14 equatorial | 2.34 |
| 5 | O1-S2-N4-C5 -146°; S2-N4-C5-C6 60°; O1-S2-C14-C15 -177°; S2 on C14 equatorial | 3.01 |

Cc1cnc(N(C)CP(C)C)s1

| conformer | shape | relative energy (kcal/mol) |
| --- | --- | --- |
| 1 | N4-C5-N6-C7 -167°; C5-N6-C8-P9 105°; N6-C8-P9-C10 -51° | 0.00 |
| 2 | N4-C5-N6-C7 -172°; C5-N6-C8-P9 119°; N6-C8-P9-C10 -174° | 0.05 |
| 3 | N4-C5-N6-C7 9°; C5-N6-C8-P9 128°; N6-C8-P9-C10 -177° | 0.73 |
| 4 | N4-C5-N6-C7 14°; C5-N6-C8-P9 109°; N6-C8-P9-C10 -50° | 0.93 |
| 5 | N4-C5-N6-C7 10°; C5-N6-C8-P9 92°; N6-C8-P9-C10 73° | 1.75 |

CS[C@@H](O)CCl

| conformer | shape | relative energy (kcal/mol) |
| --- | --- | --- |
| 1 | C1-S2-C3-O4 65°; S2-C3-O4-H11 63°; S2-C3-C5-Cl6 -66° | 0.00 |
| 2 | C1-S2-C3-O4 -54°; S2-C3-O4-H11 173°; S2-C3-C5-Cl6 179° | 1.01 |
| 3 | C1-S2-C3-O4 64°; S2-C3-O4-H11 178°; S2-C3-C5-Cl6 179° | 1.11 |
| 4 | C1-S2-C3-O4 -67°; S2-C3-O4-H11 -45°; S2-C3-C5-Cl6 62° | 1.16 |
| 5 | C1-S2-C3-O4 66°; S2-C3-O4-H11 43°; S2-C3-C5-Cl6 70° | 1.31 |